# Geometry and vibrations of C#CC/C=C/[C@@H](OC=C)SC, C9H12OS, computed (isolated molecules, Å, at the energy minimum)

Harmonic vibrations (cm^-1): 33, 58, 63, 88, 123, 134, 148, 182, 200, 240, 259, 306, 324, 372, 415, 558, 606, 647, 656, 687, 704, 732, 749, 816, 840, 874, 946, 966, 981, 985, 996, 999, 1006, 1061, 1121, 1225, 1240, 1268, 1284, 1332, 1350, 1354, 1364, 1372, 1448, 1472, 1474, 1492, 1681, 1727, 2180, 3034, 3037, 3053, 3064, 3148, 3152, 3178, 3182, 3188, 3209, 3276, 3463
Zero-point energy: 5.029 eV
Entropy at 298.15 K (vibrations below 60 cm^-1 counted as 60): 481.9 J/(mol K)
Rotational constants (GHz): 1.571, 0.509, 0.442

23
C9H12OS
H 0.3384 1.7376 1.6236
H -0.9506 1.9888 2.8189
C 2.7654 0.2528 -1.0005
H -0.2735 0.3675 2.5862
C 2.6424 1.4708 -1.7960
S -1.8413 1.0057 0.8795
H 3.4408 0.4433 -0.1631
H -1.7208 -0.4250 -0.9698
C -3.1113 -2.1087 0.4100
C -1.0182 -0.2526 -0.1497
H 0.1869 1.1731 -1.2785
C 0.2726 0.2677 -0.6904
H 1.5335 -1.1833 0.1259
C -1.8320 -2.2993 0.7270
C 1.4628 -0.2830 -0.4698
H 3.2497 -0.5188 -1.6035
H 2.4381 3.3646 -3.0242
C -0.5390 1.2966 2.0888
H -3.8068 -2.9051 0.6208
O -0.7788 -1.4592 0.5392
H -1.4909 -3.2116 1.1941
C 2.5292 2.4774 -2.4485
H -3.4966 -1.1992 -0.0200